Reaction enthalpies from bond strengths, computed (isolated molecules, 298.15 K, bond dissociation enthalpies in kcal/mol, machine-learned potential, ±0.4 kcal/mol)

OCC[SiH3] + C → CC[SiH3] + CO
Broken: C-C in OCC[SiH3] 83.7, C-H in C 104.7
Formed: C-C in CC[SiH3] 86.4, C-H in CO 96.0
ΔH = 188.4 - 182.4 = 6.0 kcal/mol

SCCBr + C → CCCBr + S
Broken: C-S in SCCBr 72.7, C-H in C 104.7
Formed: C-C in CCCBr 87.8, S-H in S 90.9
ΔH = 177.4 - 178.7 = -1.3 kcal/mol

SCCCCl + CCl → CCCS + ClCCl
Broken: C-C in SCCCCl 88.4, C-Cl in CCl 83.6
Formed: C-C in CCCS 88.8, C-Cl in ClCCl 78.8
ΔH = 172.0 - 167.6 = 4.4 kcal/mol

SCCc1ccccc1 + Cl → SCCc1ccc(Cl)cc1 + [H][H]
Broken: C-H in SCCc1ccccc1 112.9, Cl-H in Cl 103.0
Formed: C-Cl in SCCc1ccc(Cl)cc1 97.1, H-H in [H][H] 104.1
ΔH = 215.9 - 201.2 = 14.7 kcal/mol

[N-]=[N+]=NC(=O)CCBr + N → [N-]=[N+]=NC(=O)CCN + Br
Broken: C-Br in [N-]=[N+]=NC(=O)CCBr 70.0, N-H in N 107.2
Formed: C-N in [N-]=[N+]=NC(=O)CCN 86.9, Br-H in Br 87.2
ΔH = 177.2 - 174.1 = 3.1 kcal/mol

[N-]=[N+]=NC(=O)CC[N+](=O)[O-] + N → [N-]=[N+]=NC(=O)CCN + O=[NH+][O-]
Broken: C-N in [N-]=[N+]=NC(=O)CC[N+](=O)[O-] 61.1, N-H in N 107.2
Formed: C-N in [N-]=[N+]=NC(=O)CCN 86.9, N-H in O=[NH+][O-] 70.4
ΔH = 168.3 - 157.3 = 11.0 kcal/mol

[SiH3]CCCCl + Br → [SiH3]CCCBr + Cl
Broken: C-Cl in [SiH3]CCCCl 85.3, Br-H in Br 87.2
Formed: C-Br in [SiH3]CCCBr 71.6, Cl-H in Cl 103.0
ΔH = 172.5 - 174.6 = -2.1 kcal/mol